Calculated geometry (isolated molecules, Å, at the energy minimum)

C1C[C@@H]2CC[C@H]3CSCO[C@]23CS1, C10H16OS2:

29
C1C[C@@H]2CC[C@H]3CSCO[C@]23CS1 C10H16OS2
C -0.461 2.561 -1.349
C 0.217 2.337 0.007
C -0.364 1.065 0.588
C -0.337 0.672 2.064
C -0.844 -0.783 1.973
C 0.076 -1.299 0.869
C 0.005 -2.656 0.214
S 1.578 -2.853 -0.705
C 1.898 -1.157 -1.364
O 1.509 -0.073 -0.558
C 0.131 -0.176 -0.180
C -0.746 -0.276 -1.429
S -0.419 1.152 -2.508
H -1.504 2.835 -1.182
H 0.011 3.369 -1.907
H -0.001 3.197 0.643
H 1.298 2.255 -0.103
H -1.437 1.108 0.368
H -0.971 1.317 2.670
H 0.672 0.688 2.481
H -1.900 -0.797 1.690
H -0.729 -1.342 2.900
H 1.070 -1.252 1.323
H -0.858 -2.771 -0.441
H 0.006 -3.472 0.935
H 2.980 -1.112 -1.455
H 1.457 -1.070 -2.356
H -1.796 -0.318 -1.138
H -0.543 -1.148 -2.049

Rotational constants (GHz): 0.954, 0.595, 0.442

C=COCc1ccco1, C7H8O2:

17
C=COCc1ccco1 C7H8O2
C 2.226 0.614 2.387
C 1.807 1.369 1.371
O 0.888 1.050 0.428
C 0.316 -0.235 0.549
C -0.654 -0.391 -0.564
C -1.044 0.409 -1.583
C -2.024 -0.340 -2.316
C -2.145 -1.528 -1.682
O -1.312 -1.580 -0.603
H 1.863 -0.382 2.580
H 2.969 1.022 3.053
H 2.187 2.365 1.200
H -0.188 -0.336 1.516
H 1.093 -1.003 0.493
H -0.679 1.400 -1.779
H -2.562 -0.030 -3.194
H -2.742 -2.404 -1.854

Rotational constants (GHz): 6.180, 0.824, 0.731

C=CCC(=O)SCCF, C6H9FOS:

18
C=CCC(=O)SCCF C6H9FOS
C 2.075 -2.196 1.355
C 0.813 -2.148 0.935
C -0.209 -1.200 1.489
C -0.750 -0.316 0.385
O -1.317 -0.744 -0.590
S -0.456 1.411 0.663
C -1.187 2.081 -0.840
C -0.211 1.996 -1.991
F -0.787 2.580 -3.109
H 2.432 -1.544 2.141
H 2.780 -2.893 0.927
H 0.473 -2.802 0.142
H -1.063 -1.753 1.885
H 0.217 -0.596 2.290
H -2.089 1.515 -1.060
H -1.445 3.116 -0.628
H 0.709 2.535 -1.767
H 0.015 0.959 -2.228

Rotational constants (GHz): 2.558, 0.625, 0.596

C1CC[C@@H]2CSN[C@H]2OC1, C7H13NOS:

23
C1CC[C@@H]2CSN[C@H]2OC1 C7H13NOS
C -0.976 0.038 -1.836
C -1.789 0.109 -0.541
C -1.056 0.840 0.586
C 0.158 0.102 1.133
C 0.955 0.919 2.149
S 2.709 0.439 1.867
N 2.371 -0.776 0.703
C 1.143 -0.353 0.045
O 0.618 -1.447 -0.653
C 0.015 -1.124 -1.897
H -1.642 -0.069 -2.694
H -0.453 0.987 -1.975
H -2.717 0.645 -0.741
H -2.067 -0.897 -0.218
H -0.735 1.819 0.214
H -1.751 1.033 1.406
H -0.173 -0.830 1.601
H 0.652 0.711 3.172
H 0.865 1.988 1.962
H 2.180 -1.656 1.174
H 1.402 0.474 -0.626
H 0.790 -0.916 -2.640
H -0.500 -2.037 -2.191

Rotational constants (GHz): 2.237, 0.862, 0.674

C[C@@H]1O[C@@H](Br)[C@@H](C(=O)Oc2nc(C#N)n[nH]2)[C@@H]1C=O, C10H9BrN4O4:

28
C[C@@H]1O[C@@H](Br)[C@@H](C(=O)Oc2nc(C#N)n[nH]2)[C@@H]1C=O C10H9BrN4O4
C 3.181 -0.263 -2.818
C 1.729 -0.216 -2.409
O 1.388 1.163 -2.175
C 0.364 1.214 -1.272
Br -1.388 0.800 -2.134
C 0.695 0.137 -0.245
C -0.457 -0.335 0.586
O -0.854 -1.461 0.689
O -0.991 0.730 1.251
C -2.092 0.579 2.020
N -2.636 1.593 2.640
C -3.686 0.990 3.265
C -4.605 1.707 4.094
N -5.342 2.293 4.764
N -3.809 -0.311 3.063
N -2.762 -0.562 2.251
C 1.347 -0.950 -1.088
C 2.520 -1.593 -0.386
O 2.945 -1.230 0.682
H 3.824 0.090 -2.013
H 3.331 0.373 -3.686
H 3.472 -1.278 -3.084
H 1.091 -0.579 -3.216
H 0.243 2.220 -0.893
H 1.437 0.557 0.440
H -2.554 -1.481 1.899
H 0.631 -1.744 -1.310
H 2.981 -2.444 -0.913

Rotational constants (GHz): 0.594, 0.162, 0.139

O=C(/C=C/CCl)CO, C5H7ClO2:

15
O=C(/C=C/CCl)CO C5H7ClO2
O 1.339 -0.966 1.164
C 0.189 -0.701 0.871
C -0.185 0.195 -0.244
C 0.756 0.768 -0.995
C 0.543 1.691 -2.143
Cl -1.164 2.036 -2.495
C -0.942 -1.301 1.670
O -0.467 -2.130 2.687
H -1.236 0.371 -0.430
H 1.795 0.555 -0.762
H 0.976 1.270 -3.048
H 1.028 2.645 -1.951
H -1.588 -1.857 0.981
H -1.541 -0.480 2.079
H 0.497 -2.097 2.616

Rotational constants (GHz): 4.765, 0.632, 0.562